Conformers (computed, isolated molecules, atoms numbered as in the SMILES, hydrogens last, machine-learned potential, ±0.1 kcal/mol):

**C[Si](C)(CCl)NN[C@@H]1C[C@@H]([C@@H](Cl)[N+](=O)[O-])[C@@H]1O**

conformer: shape | ΔE (kcal/mol)
1: C1-Si2-C4-Cl5 -170°; C1-Si2-N6-N7 -168°; Si2-N6-N7-C8 143°; N6-N7-C8-C9 -68°; C9-C10-C11-Cl12 177° | 0.00
2: C1-Si2-C4-Cl5 -60°; C1-Si2-N6-N7 -53°; Si2-N6-N7-C8 -157°; N6-N7-C8-C9 167°; C9-C10-C11-Cl12 176° | 0.02
3: C1-Si2-C4-Cl5 -68°; C1-Si2-N6-N7 42°; Si2-N6-N7-C8 -149°; N6-N7-C8-C9 -171°; C9-C10-C11-Cl12 173° | 0.65
4: C1-Si2-C4-Cl5 174°; C1-Si2-N6-N7 -87°; Si2-N6-N7-C8 69°; N6-N7-C8-C9 166°; C9-C10-C11-Cl12 -63° | 1.14
5: C1-Si2-C4-Cl5 -63°; C1-Si2-N6-N7 155°; Si2-N6-N7-C8 68°; N6-N7-C8-C9 165°; C9-C10-C11-Cl12 175° | 2.32

**C[Si](C)(CCl)NN[C@@H]1C[C@@H]([C@@H](Cl)[N+](=O)[O-])[C@H]1O**

1: C1-Si2-C4-Cl5 69°; C1-Si2-N6-N7 -167°; Si2-N6-N7-C8 -146°; N6-N7-C8-C9 -70°; C9-C10-C11-Cl12 180° | 0.00
2: C1-Si2-C4-Cl5 63°; C1-Si2-N6-N7 -62°; Si2-N6-N7-C8 140°; N6-N7-C8-C9 -74°; C9-C10-C11-Cl12 169° | 1.46
3: C1-Si2-C4-Cl5 -65°; C1-Si2-N6-N7 174°; Si2-N6-N7-C8 140°; N6-N7-C8-C9 43°; C9-C10-C11-Cl12 -179° | 2.11
4: C1-Si2-C4-Cl5 -173°; C1-Si2-N6-N7 170°; Si2-N6-N7-C8 135°; N6-N7-C8-C9 46°; C9-C10-C11-Cl12 -179° | 2.89

**NCCOC(F)(F)F**

1: H9-N1-C2-C3 63°; N1-C2-C3-O4 -66°; C2-C3-O4-C5 178°; C3-O4-C5-F6 59° | 0.00
2: H9-N1-C2-C3 -61°; N1-C2-C3-O4 -62°; C2-C3-O4-C5 178°; C3-O4-C5-F6 61° | 0.19
3: H9-N1-C2-C3 -59°; N1-C2-C3-O4 -59°; C2-C3-O4-C5 -105°; C3-O4-C5-F6 -64° | 1.18
4: H9-N1-C2-C3 77°; N1-C2-C3-O4 -178°; C2-C3-O4-C5 179°; C3-O4-C5-F6 60° | 1.21
5: H9-N1-C2-C3 -60°; N1-C2-C3-O4 180°; C2-C3-O4-C5 -180°; C3-O4-C5-F6 60° | 1.25

**O=C(O)[C@@H]1CCc2cc3c(/C=C/c4ncc[nH]4)cnnc3cc21**

1: O1-C2-O3-H24 2°; O1-C2-C4-C5 15°; C9-C10-C11-C12 -150°; C11-C12-C13-N14 1° | 0.00
2: O1-C2-O3-H24 2°; O1-C2-C4-C5 16°; C9-C10-C11-C12 150°; C11-C12-C13-N14 0° | 0.02
3: O1-C2-O3-H24 2°; O1-C2-C4-C5 14°; C9-C10-C11-C12 149°; C11-C12-C13-N14 0° | 0.46

**O=C(O)[C@@H]1CCc2cc3c(/C=C\c4ncc[nH]4)cnnc3cc21**

1: O1-C2-O3-H24 1°; O1-C2-C4-C5 14°; C9-C10-C11-C12 123°; C11-C12-C13-N14 177° | 0.00
2: O1-C2-O3-H24 1°; O1-C2-C4-C5 13°; C9-C10-C11-C12 110°; C11-C12-C13-N14 -177° | 0.07
3: O1-C2-O3-H24 0°; O1-C2-C4-C5 108°; C9-C10-C11-C12 -59°; C11-C12-C13-N14 163° | 0.34
4: O1-C2-O3-H24 -1°; O1-C2-C4-C5 -142°; C9-C10-C11-C12 -59°; C11-C12-C13-N14 163° | 0.34
5: O1-C2-O3-H24 0°; O1-C2-C4-C5 111°; C9-C10-C11-C12 62°; C11-C12-C13-N14 -168° | 0.63

**CC(C)(C)COCOCOC(F)(F)F**

1: C1-C2-C5-O6 -180°; C2-C5-O6-C7 -177°; C5-O6-C7-O8 -68°; O6-C7-O8-C9 -64°; C7-O8-C9-O10 87° | 0.00
2: C1-C2-C5-O6 -179°; C2-C5-O6-C7 -179°; C5-O6-C7-O8 -69°; O6-C7-O8-C9 -62°; C7-O8-C9-O10 -73° | 0.14
3: C1-C2-C5-O6 -61°; C2-C5-O6-C7 -174°; C5-O6-C7-O8 -68°; O6-C7-O8-C9 -62°; C7-O8-C9-O10 91° | 0.86
4: C1-C2-C5-O6 -60°; C2-C5-O6-C7 -171°; C5-O6-C7-O8 69°; O6-C7-O8-C9 65°; C7-O8-C9-O10 -174° | 2.03
5: C1-C2-C5-O6 -180°; C2-C5-O6-C7 174°; C5-O6-C7-O8 72°; O6-C7-O8-C9 -179°; C7-O8-C9-O10 69° | 2.06